Relaxed molecules: calculated positions (Å); atoms in the order of the SMILES, hydrogens last

Positions:
C1 0.948 1.306 2.731
C2 0.316 1.740 1.643
C3 -0.985 1.183 1.146
C4 -0.860 0.607 -0.254
C5 0.089 -0.588 -0.352
C6 -0.386 -1.744 0.474
C7 0.332 -2.348 1.421
C8 0.238 -1.017 -1.805
C9 1.306 -2.076 -2.155
C10 1.599 -1.287 -3.450
C11 0.936 -0.055 -2.795
O12 -1.974 2.202 1.066
C13 -2.408 2.644 2.333
H14 0.535 0.505 3.330
H15 1.891 1.730 3.047
H16 0.735 2.545 1.047
H17 -1.325 0.403 1.839
H18 -0.520 1.401 -0.924
H19 -1.858 0.313 -0.587
H20 1.079 -0.291 0.011
H21 -1.384 -2.113 0.250
H22 -0.051 -3.197 1.968
H23 1.328 -2.003 1.670
H24 -0.735 -1.320 -2.202
H25 0.992 -3.113 -2.241
H26 2.141 -2.015 -1.456
H27 2.634 -1.197 -3.768
H28 1.003 -1.659 -4.282
H29 0.315 0.586 -3.416
H30 1.672 0.558 -2.273
H31 -2.836 1.817 2.910
H32 -3.175 3.394 2.161
H33 -1.593 3.086 2.911

Bonds of each atom but hydrogen, with their lengths:
C1: C2 1.331, H14 1.082, H15 1.081
C2: C1 1.331, C3 1.500, H16 1.086
C3: C2 1.500, C4 1.519, O12 1.422, H17 1.097
C4: C3 1.519, C5 1.529, H18 1.093, H19 1.092
C5: C4 1.529, C6 1.498, C8 1.522, H20 1.095
C6: C5 1.498, C7 1.333, H21 1.087
C7: C6 1.333, H22 1.080, H23 1.083
C8: C5 1.522, C9 1.544, C11 1.547, H24 1.094
C9: C8 1.544, C10 1.544, H25 1.087, H26 1.091
C10: C9 1.544, C11 1.545, H27 1.086, H28 1.089
C11: C8 1.547, C10 1.545, H29 1.087, H30 1.091
O12: C3 1.422, C13 1.410
C13: O12 1.410, H31 1.095, H32 1.086, H33 1.093

Double bonds: C1=C2, C6=C7

SMILES: C=C[C@H](C[C@@H](C=C)C1CCC1)OC

Positions:
C1 -2.029 0.764 -0.387
C2 -1.488 -0.196 0.359
C3 -1.506 -0.156 1.861
N4 -0.146 0.086 2.353
C5 -0.794 -1.396 -0.226
O6 -0.415 -1.233 -1.587
C7 0.700 -0.512 -1.812
C8 1.494 0.075 -0.913
C9 2.678 0.820 -1.384
F10 3.821 0.334 -0.817
F11 2.609 2.132 -1.005
H12 -1.976 0.734 -1.465
H13 -2.528 1.606 0.073
H14 -2.237 0.589 2.192
H15 -1.829 -1.124 2.251
H16 -0.097 -0.065 3.351
H17 0.111 1.049 2.185
H18 0.078 -1.651 0.379
H19 -1.473 -2.249 -0.221
H20 0.907 -0.454 -2.872
H21 1.315 0.054 0.152
H22 2.806 0.794 -2.466

Bonds of each atom but hydrogen, with their lengths:
C1: C2 1.331, H12 1.080, H13 1.081
C2: C1 1.331, C3 1.503, C5 1.505
C3: C2 1.503, N4 1.466, H14 1.095, H15 1.092
N4: C3 1.466, H16 1.011, H17 1.011
C5: C2 1.505, O6 1.422, H18 1.092, H19 1.090
O6: C5 1.422, C7 1.347
C7: O6 1.347, C8 1.335, H20 1.082
C8: C7 1.335, C9 1.476, H21 1.080
C9: C8 1.476, F10 1.365, F11 1.367, H22 1.090
F10: C9 1.365
F11: C9 1.367

Double bonds: C1=C2, C7=C8

SMILES: C=C(CN)CO/C=C/C(F)F

Positions:
C1 -0.391 0.452 -1.314
C2 0.022 0.106 0.113
C3 -0.042 -1.399 0.348
N4 1.396 0.551 0.320
C5 -0.915 0.774 1.054
N6 -1.619 1.311 1.798
H7 -0.340 1.527 -1.478
H8 0.292 -0.043 -2.000
H9 -1.408 0.122 -1.510
H10 0.631 -1.888 -0.354
H11 -1.054 -1.770 0.200
H12 0.268 -1.644 1.362
H13 1.466 1.552 0.196
H14 1.693 0.348 1.266

Bonds of each atom but hydrogen, with their lengths:
C1: C2 1.525, H7 1.089, H8 1.087, H9 1.087
C2: C1 1.525, C3 1.525, N4 1.459, C5 1.486
C3: C2 1.525, H10 1.089, H11 1.088, H12 1.088
N4: C2 1.459, H13 1.011, H14 1.012
C5: C2 1.486, N6 1.157
N6: C5 1.157

Triple bond: C5#N6

SMILES: CC(C)(N)C#N

Positions:
C1 2.507 1.258 -3.319
C2 2.045 0.724 -2.042
C3 1.658 0.283 -0.990
C4 1.171 -0.247 0.275
C5 -0.310 -0.532 0.280
O6 -1.076 -0.308 -0.625
C7 -0.845 -1.190 1.558
O8 -0.107 -1.806 2.289
C9 -2.323 -1.028 1.802
C10 -2.636 0.417 2.097
O11 -1.786 1.268 2.184
H12 3.482 0.848 -3.579
H13 2.592 2.342 -3.273
H14 1.807 1.005 -4.112
H15 1.686 -1.168 0.555
H16 1.357 0.451 1.096
H17 -2.892 -1.329 0.920
H18 -2.627 -1.647 2.646
H19 -3.700 0.662 2.239

Bonds of each atom but hydrogen, with their lengths:
C1: C2 1.459, H12 1.089, H13 1.088, H14 1.088
C2: C1 1.459, C3 1.205
C3: C2 1.205, C4 1.455
C4: C3 1.455, C5 1.508, H15 1.092, H16 1.094
C5: C4 1.508, O6 1.207, C7 1.534
O6: C5 1.207
C7: C5 1.534, O8 1.208, C9 1.507
O8: C7 1.208
C9: C7 1.507, C10 1.508, H17 1.092, H18 1.090
C10: C9 1.508, O11 1.206, H19 1.101
O11: C10 1.206

Double bonds: C5=O6, C7=O8, C10=O11
Triple bond: C2#C3

SMILES: CC#CCC(=O)C(=O)CC=O

Positions:
C1 -3.255 0.708 2.185
C2 -2.096 0.500 2.812
O3 -0.902 0.135 2.281
C4 -0.860 -0.048 0.867
C5 -1.509 -1.347 0.487
C6 -2.354 -1.504 -0.541
C7 -2.794 -0.435 -1.377
C8 -3.177 0.467 -2.086
C9 -3.635 1.559 -2.938
C10 0.588 -0.054 0.447
C11 0.927 0.369 -0.841
C12 2.237 0.328 -1.278
C13 3.242 -0.141 -0.429
O14 4.501 -0.136 -0.945
C15 5.536 -0.604 -0.103
C16 2.919 -0.567 0.855
C17 1.592 -0.523 1.283
H18 -4.101 1.014 2.780
H19 -3.398 0.579 1.124
H20 -1.999 0.624 3.882
H21 -1.372 0.781 0.376
H22 -1.215 -2.207 1.076
H23 -2.737 -2.491 -0.767
H24 -3.694 2.487 -2.372
H25 -2.950 1.712 -3.770
H26 -4.622 1.343 -3.344
H27 0.151 0.728 -1.504
H28 2.510 0.660 -2.269
H29 5.609 -0.002 0.805
H30 5.383 -1.650 0.168
H31 6.453 -0.509 -0.673
H32 3.678 -0.930 1.530
H33 1.345 -0.843 2.285

Bonds of each atom but hydrogen, with their lengths:
C1: C2 1.334, H18 1.079, H19 1.078
C2: C1 1.334, O3 1.357, H20 1.082
O3: C2 1.357, C4 1.426
C4: O3 1.426, C5 1.501, C10 1.508, H21 1.091
C5: C4 1.501, C6 1.340, H22 1.083
C6: C5 1.340, C7 1.427, H23 1.083
C7: C6 1.427, C8 1.210
C8: C7 1.210, C9 1.459
C9: C8 1.459, H24 1.089, H25 1.089, H26 1.089
C10: C4 1.508, C11 1.397, C17 1.388
C11: C10 1.397, C12 1.382, H27 1.082
C12: C11 1.382, C13 1.397, H28 1.080
C13: C12 1.397, O14 1.361, C16 1.391
O14: C13 1.361, C15 1.414
C15: O14 1.414, H29 1.092, H30 1.091, H31 1.084
C16: C13 1.391, C17 1.395, H32 1.079
C17: C10 1.388, C16 1.395, H33 1.080

Double bonds: C1=C2, C5=C6
Triple bond: C7#C8
Aromatic bonds: C10:C11, C10:C17, C11:C12, C12:C13, C13:C16, C16:C17

SMILES: C=CO[C@H](/C=C\C#CC)c1ccc(OC)cc1

Positions:
C1 -3.418 -2.829 -1.906
C2 -2.307 -1.964 -1.524
C3 -1.385 -1.250 -1.208
C4 -0.292 -0.406 -0.833
C5 0.782 -0.204 -1.705
C6 1.834 0.623 -1.332
C7 1.834 1.249 -0.092
C8 0.770 1.050 0.787
C9 0.762 1.687 2.128
C10 1.916 1.590 3.027
O11 1.638 2.798 2.319
C12 -0.290 0.232 0.411
H13 -3.066 -3.662 -2.512
H14 -3.911 -3.232 -1.025
H15 -4.155 -2.274 -2.484
H16 0.779 -0.690 -2.670
H17 2.656 0.786 -2.015
H18 2.640 1.910 0.197
H19 -0.217 1.814 2.578
H20 2.790 1.050 2.681
H21 1.770 1.641 4.098
H22 -1.126 0.084 1.082

Bonds of each atom but hydrogen, with their lengths:
C1: C2 1.459, H13 1.089, H14 1.087, H15 1.089
C2: C1 1.459, C3 1.208
C3: C2 1.208, C4 1.431
C4: C3 1.431, C5 1.398, C12 1.398
C5: C4 1.398, C6 1.389, H16 1.080
C6: C5 1.389, C7 1.389, H17 1.081
C7: C6 1.389, C8 1.394, H18 1.082
C8: C7 1.394, C9 1.485, C12 1.391
C9: C8 1.485, C10 1.466, O11 1.428, H19 1.085
C10: C9 1.466, O11 1.428, H20 1.084, H21 1.082
O11: C9 1.428, C10 1.428
C12: C4 1.398, C8 1.391, H22 1.082

Triple bond: C2#C3
Aromatic bonds: C4:C5, C4:C12, C5:C6, C6:C7, C7:C8, C8:C12

SMILES: CC#Cc1cccc([C@H]2CO2)c1